**Conformers, computed (isolated molecules, atoms numbered as in the SMILES, hydrogens last, ±0.1 kcal/mol)**

**CC#C/C=C/C=C/C=C/c1ccc(Cl)cc1**

conformer,shape,relative energy (kcal/mol)
1,C4-C5-C6-C7 180°; C6-C7-C8-C9 180°; C8-C9-C10-C11 179°,0.00
2,C4-C5-C6-C7 -179°; C6-C7-C8-C9 24°; C8-C9-C10-C11 11°,3.32
3,C4-C5-C6-C7 27°; C6-C7-C8-C9 27°; C8-C9-C10-C11 14°,6.57

**CC#C/C=C/C=C\C=C/c1ccc(Cl)cc1**

conformer,shape,relative energy (kcal/mol)
1,C4-C5-C6-C7 -179°; C6-C7-C8-C9 -173°; C8-C9-C10-C11 38°,0.00
2,C4-C5-C6-C7 -163°; C6-C7-C8-C9 42°; C8-C9-C10-C11 35°,2.61
3,C4-C5-C6-C7 -170°; C6-C7-C8-C9 46°; C8-C9-C10-C11 35°,2.63
4,C4-C5-C6-C7 -169°; C6-C7-C8-C9 47°; C8-C9-C10-C11 39°,2.63
5,C4-C5-C6-C7 170°; C6-C7-C8-C9 -47°; C8-C9-C10-C11 146°,2.64

**CC#C/C=C/C=C/C=C\c1ccc(N)cc1**

conformer,shape,relative energy (kcal/mol)
1,C4-C5-C6-C7 -179°; C6-C7-C8-C9 -175°; C8-C9-C10-C11 38°; C12-C13-N14-H28 -157°,0.00
2,C4-C5-C6-C7 -179°; C6-C7-C8-C9 -174°; C8-C9-C10-C11 -146°; C12-C13-N14-H28 157°,0.00
3,C4-C5-C6-C7 21°; C6-C7-C8-C9 -176°; C8-C9-C10-C11 38°; C12-C13-N14-H28 -158°,3.21
4,C4-C5-C6-C7 19°; C6-C7-C8-C9 175°; C8-C9-C10-C11 143°; C12-C13-N14-H28 -157°,3.23
5,C4-C5-C6-C7 -178°; C6-C7-C8-C9 -32°; C8-C9-C10-C11 141°; C12-C13-N14-H28 -27°,4.03

**CC#C/C=C/C=C/C=C/c1ccc([N+](=O)[O-])cc1**

conformer,shape,relative energy (kcal/mol)
1,C4-C5-C6-C7 -180°; C6-C7-C8-C9 180°; C8-C9-C10-C11 -4°; C12-C13-N14-O15 0°,0.00
2,C4-C5-C6-C7 180°; C6-C7-C8-C9 -24°; C8-C9-C10-C11 169°; C12-C13-N14-O15 0°,3.32
3,C4-C5-C6-C7 27°; C6-C7-C8-C9 28°; C8-C9-C10-C11 -168°; C12-C13-N14-O15 0°,6.59
4,C4-C5-C6-C7 -27°; C6-C7-C8-C9 -26°; C8-C9-C10-C11 -179°; C12-C13-N14-O15 2°,6.68

**CC#C/C=C/C=C/C=C\c1ccc([N+](=O)[O-])cc1**

conformer,shape,relative energy (kcal/mol)
1,C4-C5-C6-C7 180°; C6-C7-C8-C9 177°; C8-C9-C10-C11 -40°; C12-C13-N14-O15 0°,0.00
2,C4-C5-C6-C7 -179°; C6-C7-C8-C9 -176°; C8-C9-C10-C11 -143°; C12-C13-N14-O15 0°,0.00
3,C4-C5-C6-C7 178°; C6-C7-C8-C9 36°; C8-C9-C10-C11 43°; C12-C13-N14-O15 -1°,3.88

**CC#C/C=C/C=C\C=C/c1ccc([N+](=O)[O-])cc1**

conformer,shape,relative energy (kcal/mol)
1,C4-C5-C6-C7 179°; C6-C7-C8-C9 176°; C8-C9-C10-C11 142°; C12-C13-N14-O15 -178°,0.00
2,C4-C5-C6-C7 -162°; C6-C7-C8-C9 42°; C8-C9-C10-C11 -135°; C12-C13-N14-O15 7°,1.55